Relaxed molecules: calculated positions (Å); atoms in the order of the SMILES, hydrogens last

CSCO/C=C\S

{"atoms": ["C", "S", "C", "O", "C", "C", "S", "H", "H", "H", "H", "H", "H", "H", "H"],
 "positions": [[1.936, 1.488, -0.46], [1.074, 1.496, 1.121], [-0.592, 1.201, 0.511], [-0.768, -0.038, -0.147], [-0.66, -1.138, 0.656], [-0.967, -2.352, 0.2], [-1.541, -2.727, -1.409], [1.59, 2.306, -1.088], [1.788, 0.537, -0.965], [2.993, 1.622, -0.248], [-1.255, 1.283, 1.374], [-0.855, 1.957, -0.224], [-0.293, -0.973, 1.66], [-0.858, -3.202, 0.855], [-1.593, -1.46, -1.835]]}

Bonds of each atom but hydrogen, with their lengths:
C1: S2 1.801, H8 1.088, H9 1.087, H10 1.086
S2: C1 1.801, C3 1.799
C3: S2 1.799, O4 1.414, H11 1.091, H12 1.087
O4: C3 1.414, C5 1.366
C5: O4 1.366, C6 1.333, H13 1.082
C6: C5 1.333, S7 1.749, H14 1.079
S7: C6 1.749, H15 1.338

F[C@@H]([SiH3])CC1CC1

{"atoms": ["F", "C", "Si", "C", "C", "C", "C", "H", "H", "H", "H", "H", "H", "H", "H", "H", "H", "H"],
 "positions": [[1.019, 2.32, 0.21], [0.51, 1.277, 1.015], [-1.376, 1.472, 1.034], [1.062, -0.038, 0.499], [0.553, -0.411, -0.868], [-0.704, -1.226, -0.993], [0.632, -1.839, -1.315], [0.899, 1.458, 2.021], [-1.967, 0.331, 1.764], [-1.702, 2.721, 1.748], [-1.916, 1.531, -0.334], [2.152, 0.033, 0.491], [0.797, -0.823, 1.212], [0.713, 0.339, -1.631], [-1.375, -1.008, -1.81], [-1.19, -1.542, -0.081], [0.86, -2.04, -2.35], [1.033, -2.556, -0.613]]}

Bonds of each atom but hydrogen, with their lengths:
F1: C2 1.412
C2: F1 1.412, Si3 1.896, C4 1.517, H8 1.094
Si3: C2 1.896, H9 1.478, H10 1.475, H11 1.472
C4: C2 1.517, C5 1.506, H12 1.092, H13 1.093
C5: C4 1.506, C6 1.503, C7 1.498, H14 1.082
C6: C5 1.503, C7 1.505, H15 1.079, H16 1.081
C7: C5 1.498, C6 1.505, H17 1.079, H18 1.081